# Electron affinities of radicals, calculated (gas phase, 298.15 K, from a machine-learned potential, ±2 kJ/mol)

| radical | anion | electron affinity (kJ/mol) |
| --- | --- | --- |
| COC(=O)[CH]C(=O)N(C)CS(C)(=O)=O | COC(=O)[CH-]C(=O)N(C)CS(C)(=O)=O | 294.6 |
| COC(=O)CC(=O)N(C)[CH]S(C)(=O)=O | COC(=O)CC(=O)N(C)[CH-]S(C)(=O)=O | 234.7 |
| [CH2]S(=O)(=O)CN(C)C(=O)CC(=O)OC | [CH2-]S(=O)(=O)CN(C)C(=O)CC(=O)OC | 257.4 |
| COC(=O)[CH]C(=O)N(C)CSC | COC(=O)[CH-]C(=O)N(C)CSC | 260.0 |
| COC(=O)[CH]N(C)C(=O)CC(=O)O | COC(=O)[CH-]N(C)C(=O)CC(=O)O | 254.7 |
| COC(=O)CN(C)C(=O)[CH]C(=O)O | COC(=O)CN(C)C(=O)[CH-]C(=O)O | 289.3 |
| COC(=O)CN(C)C(=O)CC([O])=O | COC(=O)CN(C)C(=O)CC(=O)[O-] | 375.6 |
| COC(=O)[CH]N(C)C(=O)CC(C)=O | COC(=O)[CH-]N(C)C(=O)CC(C)=O | 217.0 |
| COC(=O)CN(C)C(=O)[CH]C(C)=O | COC(=O)CN(C)C(=O)[CH-]C(C)=O | 254.6 |
| [CH2]C(=O)CC(=O)N(C)CC(=O)OC | [CH2-]C(=O)CC(=O)N(C)CC(=O)OC | 221.3 |
| COC(=O)[CH]N(C)C(=O)CC(C)C | COC(=O)[CH-]N(C)C(=O)CC(C)C | 187.2 |
| COC(=O)CN(C)C(=O)[CH]C(C)C | COC(=O)CN(C)C(=O)[CH-]C(C)C | 156.0 |
| COC(=O)[CH]N(C)C(=O)CC(N)=O | COC(=O)[CH-]N(C)C(=O)CC(N)=O | 215.2 |
| COC(=O)CN(C)C(=O)[CH]C(N)=O | COC(=O)CN(C)C(=O)[CH-]C(N)=O | 255.5 |
| COC(=O)CN(C)C(=O)CC([NH])=O | COC(=O)CN(C)C(=O)CC([NH-])=O | 309.0 |
| COC(=O)[CH]N(C)C(=O)CC=O | COC(=O)[CH-]N(C)C(=O)CC=O | 219.0 |
| COC(=O)CN(C)C(=O)[CH]C=O | COC(=O)CN(C)C(=O)[CH-]C=O | 262.9 |
| COC(=O)[CH]N(C)C(=O)CCO | COC(=O)[CH-]N(C)C(=O)CCO | 204.2 |
| COC(=O)CN(C)C(=O)[CH]CO | COC(=O)CN(C)C(=O)[CH-]CO | 186.7 |